## Computed reaction enthalpies from bond strengths (gas phase, 298.15 K, bond dissociation enthalpies in kcal/mol, from a machine-learned potential, ±0.4 kcal/mol)

C=NCCC#N + O (water) → C=NO + CCC#N: ΔH 29.3 kcal/mol
  broken: N-C in C=NCCC#N 74.8, O-H in O (water) 118.6
  formed: N-O in C=NO 61.2, C-H in CCC#N 102.9